Geometry (calculated, isolated molecules, Å, at the energy minimum)

35
C14H14N4O3
H 1.408 -1.097 -0.701
O -2.226 2.883 1.634
C -0.749 1.866 0.126
C 0.494 -3.667 2.284
H 0.531 -2.753 0.331
H 0.573 -6.840 3.209
N -0.672 0.885 1.036
C 0.688 -3.699 3.639
H 0.675 4.768 -3.644
H 1.823 3.792 -4.691
C 0.418 2.581 -3.477
N -1.428 2.967 0.493
C 0.418 -5.051 1.887
N 0.639 0.679 -1.405
C -0.292 2.764 -2.197
C 0.880 3.848 -4.170
H -1.261 3.533 -4.547
H 0.871 -2.939 4.375
H -2.009 1.998 1.971
C 0.114 -1.265 1.739
H 1.025 1.698 -3.567
H -0.568 -1.586 3.614
C 0.405 -2.538 1.382
H -1.792 3.573 -0.229
O -1.023 3.732 -2.000
C -0.114 1.743 -1.144
H 0.264 -5.426 0.891
H -0.159 2.529 -5.616
H -0.629 0.009 3.091
C 0.754 -0.267 -0.481
C 0.061 -0.191 0.733
C 0.568 -5.785 3.012
N -0.141 -0.872 3.043
C -0.284 3.106 -4.713
O 0.738 -4.979 4.092
SMILES: N/C(=C\c1ccoc1)c1cnc(C(=O)C2CC2)c(NO)n1